# Computed bond strengths of COc1ccc(S)cc1OC(C)=O (isolated molecules, 298.15 K, from a machine-learned potential, ±0.02 eV)

bond: radicals formed | bond dissociation enthalpy (eV)
- C-H: COc1ccc(S)[c]c1OC(C)=O + [H] | 4.989
- C-H: COc1c[c]c(S)cc1OC(C)=O + [H] | 4.919
- C-H: COc1[c]cc(S)cc1OC(C)=O + [H] | 4.895
- C-O: C[O] + CC(=O)Oc1[c]ccc(S)c1 | 4.421
- C-H: [CH2]C(=O)Oc1cc(S)ccc1OC + [H] | 4.282
- C-O: COc1[c]cc(S)cc1 + CC([O])=O | 4.280
- C-H: [CH2]Oc1ccc(S)cc1OC(C)=O + [H] | 4.247
- C-C: COc1ccc(S)cc1O[C]=O + [CH3] | 4.093
- C-S: COc1cc[c]cc1OC(C)=O + [SH] | 3.823
- S-H: COc1ccc([S])cc1OC(C)=O + [H] | 3.383
- C-O: COc1ccc(S)cc1[O] + C[C]=O | 3.177
- C-O: [CH3] + CC(=O)Oc1cc(S)ccc1[O] | 2.601